Electron affinities of radicals, calculated (gas phase, 298.15 K, from a machine-learned potential, ±0.5 kcal/mol):

| radical | anion | electron affinity (kcal/mol) |
| --- | --- | --- |
| [CH2]C(=O)Oc1cc(C2CC2)[nH]n1 | [CH2-]C(=O)Oc1cc(C2CC2)[nH]n1 | 46.6 |
| CC(=O)OC1=N[N]C(C2CC2)=C1 | CC(=O)Oc1cc(C2CC2)[n-]n1 | 68.2 |
| CC[C](C(=O)O)C(=O)O | CC[C-](C(=O)O)C(=O)O | 69.5 |
| CC(Cl)c1c(C([NH])=O)cnc2c1ncn2P(C)C | CC(Cl)c1c(C([NH-])=O)cnc2c1ncn2P(C)C | 80.6 |
| CCC(C([O])=O)C(=O)O | CCC(C(=O)[O-])C(=O)O | 103.6 |